**Conformers of C#C[C@@H]1C(=O)N[C@@H]1S (computed, isolated molecules, atoms numbered as in the SMILES, hydrogens last, ±0.4 kJ/mol)**

{"conformer": "1", "shape": "N6-C7-S8-H13 -64°", "relative_energy_kj_per_mol": 0.0}
{"conformer": "2", "shape": "N6-C7-S8-H13 86°", "relative_energy_kj_per_mol": 5.7}
{"conformer": "3", "shape": "N6-C7-S8-H13 174°", "relative_energy_kj_per_mol": 8.9}